Heats of reaction, calculated (isolated molecules, 298.15 K, ±3 kJ/mol):

reaction	heat of reaction (kJ/mol)
CCc1cc(OC)on1 + ClCl (chlorine) ⇌ COc1cc(CCCl)no1 + Cl (hydrogen chloride)	-118.4
CCc1cc(OC)on1 + ClCl (chlorine) ⇌ CCc1cc(OCCl)on1 + Cl (hydrogen chloride)	-118.9
CCc1cc(OC)on1 + C (methane) ⇌ CC (ethane) + COc1cc(C)no1	9.6
CCc1cc(OC)on1 + O[N+](=O)[O-] (nitric acid) ⇌ CCc1noc(OC)c1[N+](=O)[O-] + O (water)	-108.3